# Computed tautomeric equilibria (isolated molecules, 298.15 K, ±1.7 kJ/mol)

tautomer A: tautomer B, ΔH (A to B) (kJ/mol), ΔG (A to B) (kJ/mol)
C#CCC1COC(=O)C1: C#CCC1C=C(O)OC1, 97, 96
CN(C)C(=O)CO: CN(C)C(O)=CO, 105, 109
CN(C)C(=O)CO: CN(C)C(O)C=O, 74, 78
CC(=O)CC(O)C(=O)O: CC(=O)CC(O)=C(O)O, 97, 92
CC(=O)CC(O)C(=O)O: C=C(O)CC(O)C(=O)O, 51, 51
CC(=O)CC(O)C(=O)O: C=C(O)C=C(O)C(O)O, 136, 135
CC(=O)CC(O)C(=O)O: C=C(O)CC(=O)C(O)O, 119, 116